Electron affinities of radicals, computed (isolated molecules, 298.15 K, from a machine-learned potential, ±2 kJ/mol):

radical                             anion                                electron affinity (kJ/mol)
[CH2]S(=O)(=O)C=COCCC#N             [CH2-]S(=O)(=O)C=COCCC#N             237
[CH2]C(=O)C(=O)Cc1ccc(C(F)(F)F)cc1  [CH2-]C(=O)C(=O)Cc1ccc(C(F)(F)F)cc1  263
CC(=O)C(=O)[CH]c1ccc(C(F)(F)F)cc1   CC(=O)C(=O)[CH-]c1ccc(C(F)(F)F)cc1   278
COC(=O)[CH]C(=O)N(C)CN(C)C          COC(=O)[CH-]C(=O)N(C)CN(C)C          238